**Calculated bonds broken and formed (isolated molecules, 298.15 K, bond dissociation enthalpies in kJ/mol, ±2 kJ/mol)**

CC(C)N1CCN([N+](=O)[O-])CC1 + CCl → C[N+](=O)[O-] + CC(C)N1CCN(Cl)CC1
Broken: N-N in CC(C)N1CCN([N+](=O)[O-])CC1 204.9, C-Cl in CCl 349.7
Formed: N-C in C[N+](=O)[O-] 253.2, N-Cl in CC(C)N1CCN(Cl)CC1 248.6
ΔH = 554.6 - 501.8 = 52.8 kJ/mol